# Enthalpies of homolysis, calculated (gas phase, 298.15 K, ±0.02 eV)

## CS(=O)CSCC(F)F

| bond | radicals formed | enthalpy of homolysis (eV) |
| --- | --- | --- |
| C-F | CS(=O)CSC[CH]F + fluorine atom ([F]) | 5.198 |
| C-H | [CH2]S(=O)CSCC(F)F + hydrogen atom ([H]) | 4.439 |
| C-H | CS(=O)CSC[C](F)F + hydrogen atom ([H]) | 4.368 |
| C-H | CS(=O)CS[CH]C(F)F + hydrogen atom ([H]) | 4.162 |
| C-H | CS(=O)[CH]SCC(F)F + hydrogen atom ([H]) | 4.057 |
| C-C | [CH2]SCS(C)=O + F[CH]F | 3.860 |
| C-S | CS(=O)C[S] + [CH2]C(F)F | 3.329 |
| C-S | [CH2]S(C)=O + FC(F)C[S] | 3.267 |
| C-S | methyl radical ([CH3]) + O=[S]CSCC(F)F | 2.431 |
| C-S | C[S]=O + [CH2]SCC(F)F | 2.099 |

## C[N+](C)([O-])CCC=O

| bond | radicals formed | enthalpy of homolysis (eV) |
| --- | --- | --- |
| C-H | [CH2][N+](C)([O-])CCC=O + hydrogen atom ([H]) | 4.424 |
| C-H | C[N+](C)([O-])[CH]CC=O + hydrogen atom ([H]) | 4.363 |
| C-H | C[N+](C)([O-])C[CH]C=O + hydrogen atom ([H]) | 3.974 |
| C-H | C[N+](C)([O-])CC[C]=O + hydrogen atom ([H]) | 3.907 |
| C-C | [CH2][N+](C)(C)[O-] + [CH2]C=O | 3.682 |
| C-C | [CH2]C[N+](C)(C)[O-] + formyl radical ([CH]=O) | 3.667 |